**Conformers (computed, isolated molecules, atoms numbered as in the SMILES, hydrogens last, from a machine-learned potential, ±0.1 kcal/mol)**

CN(c1ccc(NC(=O)C2CCCCC2)nn1)C(C)(C)C:

| conformer | shape | ΔE (kcal/mol) |
| --- | --- | --- |
| 1 | C1-N2-C3-C4 47°; C5-C6-N7-C8 -2°; C6-N7-C8-O9 2°; N7-C8-C10-C11 113°; C1-N2-C18-C19 77°; C8 on C10 equatorial | 0.00 |
| 2 | C1-N2-C3-C4 -49°; C5-C6-N7-C8 0°; C6-N7-C8-O9 -2°; N7-C8-C10-C11 -71°; C1-N2-C18-C19 160°; C8 on C10 equatorial | 1.07 |
| 3 | C1-N2-C3-C4 -146°; C5-C6-N7-C8 -6°; C6-N7-C8-O9 1°; N7-C8-C10-C11 -62°; C1-N2-C18-C19 50°; C8 on C10 axial | 1.32 |
| 4 | C1-N2-C3-C4 -49°; C5-C6-N7-C8 -3°; C6-N7-C8-O9 0°; N7-C8-C10-C11 71°; C1-N2-C18-C19 -76°; C8 on C10 axial | 4.39 |

CO/N=C/C=C\[Si](C)(C)C:

| conformer | shape | ΔE (kcal/mol) |
| --- | --- | --- |
| 1 | C1-O2-N3-C4 -180°; N3-C4-C5-C6 180°; C5-C6-Si7-C8 -61° | 0.00 |
| 2 | C1-O2-N3-C4 174°; N3-C4-C5-C6 -28°; C5-C6-Si7-C8 80° | 2.31 |
| 3 | C1-O2-N3-C4 177°; N3-C4-C5-C6 -21°; C5-C6-Si7-C8 75° | 2.34 |